Calculated positions (Å) and forces (eV/Å, ±0.009), distorted molecules. Atoms in the order of the SMILES, hydrogens last

**N=C(CN)OCc1ccc([N+](=O)[O-])cc1**

Energy above the relaxed shape: 0.351 eV

N1: at (-1.732, -1.094, -1.182); force (-0.623, 0.574, -3.811)
C2: at (-1.482, -1.716, -0.157); force (0.983, -1.470, 1.882)
C3: at (-1.153, -3.196, -0.068); force (-0.692, -0.219, 1.166)
N4: at (-1.022, -3.812, -1.365); force (-0.596, -0.198, 0.012)
O5: at (-1.435, -1.126, 1.061); force (0.212, -0.826, 0.280)
C6: at (-1.608, 0.280, 1.103); force (-0.958, -0.132, -2.666)
C7: at (-0.380, 1.010, 0.694); force (0.273, 0.316, 0.308)
C8: at (0.722, 0.959, 1.523); force (1.431, 0.539, 0.099)
C9: at (1.889, 1.691, 1.185); force (-0.138, -0.930, 0.288)
C10: at (1.914, 2.385, -0.012); force (-0.568, -0.048, 0.960)
N11: at (3.128, 3.113, -0.350); force (0.122, -0.934, 0.265)
O12: at (4.095, 3.016, 0.392); force (-0.027, 0.184, 0.143)
O13: at (3.113, 3.695, -1.404); force (0.227, 0.960, -1.041)
C14: at (0.792, 2.474, -0.834); force (0.906, 0.219, 0.279)
C15: at (-0.332, 1.794, -0.456); force (-1.809, -0.562, -0.906)
H16: at (-1.708, -1.774, -2.001); force (-0.093, 1.064, 1.325)
H17: at (-2.021, -3.651, 0.438); force (0.387, 0.069, -0.002)
H18: at (-0.284, -3.322, 0.600); force (-0.282, 0.074, -0.211)
H19: at (-1.191, -4.816, -1.340); force (0.016, 0.468, 0.132)
H20: at (-0.094, -3.677, -1.679); force (0.920, 0.018, -0.576)
H21: at (-2.435, 0.550, 0.403); force (0.480, -0.112, 0.621)
H22: at (-1.888, 0.484, 2.085); force (-0.369, 0.420, 1.645)
H23: at (0.712, 0.352, 2.426); force (-0.033, 0.192, -0.175)
H24: at (2.802, 1.658, 1.790); force (-0.553, 0.039, -0.184)
H25: at (0.861, 3.076, -1.712); force (-0.155, 0.133, -0.415)
H26: at (-1.240, 1.783, -1.107); force (0.938, 0.162, 0.584)

**O=C(/C=C/C(F)(F)F)OCO**

Energy above the relaxed shape: 1.093 eV

O1: at (-1.499, 0.224, -0.675); force (2.034, 0.482, 2.392)
C2: at (-0.556, 0.435, 0.116); force (1.063, -0.483, -1.827)
C3: at (0.738, -0.413, 0.194); force (-5.634, -2.282, -4.118)
C4: at (0.769, -1.561, -0.548); force (3.626, 2.685, 3.261)
C5: at (2.045, -2.441, -0.424); force (-4.197, 1.080, -2.571)
F6: at (2.935, -2.044, 0.393); force (1.521, 0.681, 1.449)
F7: at (2.563, -2.506, -1.659); force (0.613, -0.518, 0.004)
F8: at (1.582, -3.620, -0.069); force (0.520, -1.557, 0.304)
O9: at (-0.387, 1.537, 0.904); force (-2.647, -1.273, -0.894)
C10: at (-1.666, 2.285, 0.849); force (2.609, 3.589, 0.638)
O11: at (-1.810, 2.932, -0.357); force (0.186, 0.326, 0.005)
H12: at (1.387, -0.132, 0.871); force (3.356, 1.209, 3.092)
H13: at (0.042, -1.759, -1.245); force (-1.477, -0.819, -1.416)
H14: at (-1.486, 3.092, 1.623); force (-0.447, -1.131, -0.816)
H15: at (-2.526, 1.734, 1.017); force (-1.085, -1.777, 0.828)
H16: at (-2.168, 2.287, -0.964); force (-0.044, -0.214, -0.329)

**C=C(C)[C@H](O)CC(=O)O**

Energy above the relaxed shape: 8.011 eV

C1: at (0.795, 1.534, 1.795); force (5.112, 1.358, 4.214)
C2: at (0.920, 0.880, 0.757); force (1.773, -3.804, -7.452)
C3: at (2.344, 0.391, 0.140); force (-3.665, -4.117, 5.196)
C4: at (-0.220, 0.590, -0.187); force (1.499, -1.967, 3.689)
O5: at (-1.361, 1.295, 0.152); force (5.557, 0.511, 6.610)
C6: at (-0.291, -0.999, -0.245); force (-26.443, 19.903, 12.257)
C7: at (-1.678, -1.103, -0.948); force (-2.268, -3.002, -7.253)
O8: at (-2.508, -0.385, -1.654); force (3.892, -1.750, 4.566)
O9: at (-1.770, -2.518, -1.354); force (2.231, 2.139, 2.987)
H10: at (-0.052, 1.974, 2.014); force (-3.882, 2.105, 1.811)
H11: at (1.798, 1.640, 2.248); force (-1.184, 0.695, 0.844)
H12: at (2.498, 0.910, -0.697); force (0.767, 1.613, -3.479)
H13: at (2.121, -0.844, -0.035); force (1.568, 3.510, 0.323)
H14: at (3.096, 0.642, 0.933); force (-0.451, -0.771, -0.946)
H15: at (0.102, 0.942, -1.051); force (1.369, 1.176, -4.537)
H16: at (-1.978, 1.196, -0.427); force (-5.853, -1.093, -5.802)
H17: at (-0.830, -1.286, 0.939); force (2.278, 0.565, -3.054)
H18: at (0.263, -1.491, -0.486); force (19.510, -17.291, -8.828)
H19: at (-2.528, -2.662, -1.867); force (-1.812, 0.223, -1.145)